Proton affinities (computed, gas phase, 298.15 K, ±2 kJ/mol):

**FC1CN(Cl)CCO1**

ion formed: atom; proton affinity (kJ/mol)
FC1C[NH+](Cl)CCO1: N; 858.9
FC1CN(Cl)CC[OH+]1: O; 750.3

**FN1CCOC(Cc2ccccc2)C1**

F[NH+]1CCOC(Cc2ccccc2)C1: N; 886.3
FN1CC[OH+]C(Cc2ccccc2)C1: O; 838.9